Bond strengths, computed (gas phase, 298.15 K, machine-learned potential, ±0.02 eV)

**C=CC(SC=CB(O)O)C(=O)O**

| bond | radicals formed | bond dissociation enthalpy (eV) |
| --- | --- | --- |
| C-C | [CH]=C + O=C(O)[CH]SC=CB(O)O | 3.699 |
| C-S | C=C[CH]C(=O)O + OB(O)C=C[S] | 1.988 |
| C-S | C=CC([S])C(=O)O + [CH]=CB(O)O | 3.734 |
| C-B | [CH]=CSC(C=C)C(=O)O + O[B]O | 5.092 |
| B-O | C=CC(SC=C[B]O)C(=O)O + [OH] | 6.464 |
| C-C | C=C[CH]SC=CB(O)O + O=[C]O | 3.081 |
| C-O | C=CC([C]=O)SC=CB(O)O + [OH] | 4.731 |
| C-H | [CH]=CC(SC=CB(O)O)C(=O)O + [H] | 4.871 |
| C-H | C=[C]C(SC=CB(O)O)C(=O)O + [H] | 4.693 |
| C-H | C=C[C](SC=CB(O)O)C(=O)O + [H] | 3.386 |
| C-H | C=CC(S[C]=CB(O)O)C(=O)O + [H] | 4.416 |
| C-H | C=CC(SC=[C]B(O)O)C(=O)O + [H] | 4.562 |
| O-H | C=CC(SC=CB([O])O)C(=O)O + [H] | 4.799 |
| O-H | C=CC(SC=CB(O)O)C([O])=O + [H] | 4.547 |

**C=C(C)CC(=O)C=[N+]=[N-]**

| bond | radicals formed | bond dissociation enthalpy (eV) |
| --- | --- | --- |
| C-C | C=[C]CC(=O)C=[N+]=[N-] + [CH3] | 4.375 |
| C-C | C=[C]C + [CH2]C(=O)C=[N+]=[N-] | 4.026 |
| C-C | [CH2]C(=C)C + [N-]=[N+]=C[C]=O | 3.030 |
| C-C | C=C(C)C[C]=O + [CH]=[N+]=[N-] | 3.830 |
| C-H | [CH]=C(C)CC(=O)C=[N+]=[N-] + [H] | 4.863 |
| C-H | [CH2]C(=C)CC(=O)C=[N+]=[N-] + [H] | 3.860 |
| C-H | C=C(C)[CH]C(=O)C=[N+]=[N-] + [H] | 3.643 |
| C-H | C=C(C)CC(=O)[C]=[N+]=[N-] + [H] | 4.521 |

**O=C(C=Cc1ccccc1)OCC(F)(F)F**

| bond | radicals formed | bond dissociation enthalpy (eV) |
| --- | --- | --- |
| C-C | O=[C]OCC(F)(F)F + [CH]=Cc1ccccc1 | 4.706 |
| C-C | [CH]=CC(=O)OCC(F)(F)F + [c]1ccccc1 | 5.172 |
| C-O | O=[C]C=Cc1ccccc1 + [O]CC(F)(F)F | 4.317 |
| C-O | [O]C(=O)C=Cc1ccccc1 + [CH2]C(F)(F)F | 3.822 |
| C-C | [CH2]OC(=O)C=Cc1ccccc1 + F[C](F)F | 4.164 |
| C-F | O=C(C=Cc1ccccc1)OC[C](F)F + [F] | 5.505 |
| C-H | O=C([C]=Cc1ccccc1)OCC(F)(F)F + [H] | 4.900 |
| C-H | O=C(C=[C]c1ccccc1)OCC(F)(F)F + [H] | 4.575 |
| C-H | O=C(C=Cc1[c]cccc1)OCC(F)(F)F + [H] | 4.873 |
| C-H | O=C(C=Cc1c[c]ccc1)OCC(F)(F)F + [H] | 4.896 |
| C-H | O=C(C=Cc1cc[c]cc1)OCC(F)(F)F + [H] | 4.903 |
| C-H | O=C(C=Cc1ccccc1)O[CH]C(F)(F)F + [H] | 4.307 |